**Acidities, computed (isolated molecules, 298.15 K, ±2 kJ/mol)**

CC#CC1NC(=O)NC1=O:

ion formed,atom,deprotonation enthalpy (kJ/mol)
CC#CC1NC(=O)[N-]C1=O,N,1417.2
CC#CC1[N-]C(=O)NC1=O,N,1443.0
CC#C[c-]1[nH]c(=O)[nH]c1=O,C,1443.9

CC(=O)C1NC(=O)NC1=O:

ion formed,atom,deprotonation enthalpy (kJ/mol)
CC(=O)[c-]1[nH]c(=O)[nH]c1=O,C,1374.1
CC(=O)C1NC(=O)[N-]C1=O,N,1398.0
CC(=O)C1[N-]C(=O)NC1=O,N,1425.2
[CH2-]C(=O)C1NC(=O)NC1=O,C,1456.9

CC(=O)OC1NC(=O)NC1=O:

ion formed,atom,deprotonation enthalpy (kJ/mol)
CC(=O)OC1NC(=O)[N-]C1=O,N,1402.4
CC(=O)OC1[N-]C(=O)NC1=O,N,1426.2
[CH2-]C(=O)OC1NC(=O)NC1=O,C,1480.1
CC(=O)O[c-]1[nH]c(=O)[nH]c1=O,C,1498.3

CC(C)(C)C1NC(=O)NC1=O:

ion formed,atom,deprotonation enthalpy (kJ/mol)
CC(C)(C)C1NC(=O)[N-]C1=O,N,1426.2
CC(C)(C)C1[N-]C(=O)NC1=O,N,1446.1
CC(C)(C)[c-]1[nH]c(=O)[nH]c1=O,C,1502.5

CC(C)C1NC(=O)NC1=O:

ion formed,atom,deprotonation enthalpy (kJ/mol)
CC(C)C1NC(=O)[N-]C1=O,N,1427.9
CC(C)C1[N-]C(=O)NC1=O,N,1447.9
CC(C)[c-]1[nH]c(=O)[nH]c1=O,C,1506.4

CN(C)C1NC(=O)NC1=O:

ion formed,atom,deprotonation enthalpy (kJ/mol)
CN(C)C1NC(=O)[N-]C1=O,N,1423.9
CN(C)C1[N-]C(=O)NC1=O,N,1448.1
CN(C)[c-]1[nH]c(=O)[nH]c1=O,C,1507.7